# Computed geometry and vibrations (gas phase, Å, at the energy minimum)

## O=C(O/N=C(/OC(F)(F)F)c1nnsn1)n1cccn1, C7H3F3N6O3S

Frequencies (harmonic, cm-1): 16, 27, 32, 37, 50, 75, 81, 104, 130, 168, 202, 223, 270, 289, 330, 336, 443, 452, 498, 549, 566, 584, 602, 615, 632, 652, 654, 675, 756, 772, 780, 790, 822, 868, 882, 885, 917, 918, 926, 963, 991, 1036, 1053, 1091, 1166, 1201, 1221, 1241, 1264, 1274, 1303, 1310, 1362, 1383, 1437, 1467, 1505, 1577, 1713, 1860, 3253, 3276, 3295
Zero-point energy: 334 kJ/mol
Entropy at 298.15 K (vibrations below 60 cm^-1 counted as 60): 565.0 J/(mol K)
Rotational constants (GHz): 0.397, 0.220, 0.150

23
O=C(O/N=C(/OC(F)(F)F)c1nnsn1)n1cccn1
O 0.5778 2.2781 0.9404
C -3.5251 1.4824 -0.3894
F 4.1781 -0.1323 0.6316
N 0.5348 -3.4169 -0.5317
F 4.7936 -2.1354 1.0911
C 3.7662 -1.3125 1.0528
C -0.1772 1.4769 0.4900
C -3.4132 2.8300 0.0426
N 0.2291 -1.6573 -1.9831
C 0.7891 -2.1220 -0.8851
C 1.6643 -1.2871 -0.0380
N -1.5210 1.7481 0.2160
N -0.2620 -3.9757 -1.3853
H -4.3934 0.9721 -0.7695
N 1.4038 -0.1480 0.4648
O 0.0810 0.1933 0.1478
O 2.8643 -1.8823 0.1816
C -2.1110 2.9651 0.4249
N -2.3864 0.8264 -0.2870
F 3.2668 -1.1902 2.2675
S -0.6392 -2.8818 -2.5681
H -4.1791 3.5830 0.0671
H -1.5412 3.7861 0.8191

## N#Cc1ccc(CO[SiH2]B(O)O)cc1, C8H10BNO3Si

Frequencies (harmonic, cm-1): 6, 21, 29, 65, 76, 94, 140, 179, 213, 269, 311, 352, 355, 399, 405, 416, 519, 548, 573, 584, 587, 638, 654, 670, 698, 728, 749, 762, 834, 856, 861, 874, 975, 982, 992, 1016, 1023, 1041, 1055, 1109, 1130, 1198, 1218, 1241, 1275, 1313, 1321, 1347, 1403, 1412, 1444, 1514, 1548, 1616, 1662, 2211, 2230, 2282, 3027, 3088, 3184, 3190, 3211, 3211, 3819, 3830
Zero-point energy: 458 kJ/mol
Entropy at 298.15 K (vibrations below 60 cm^-1 counted as 60): 508.7 J/(mol K)
Rotational constants (GHz): 1.451, 0.235, 0.226

24
N#Cc1ccc(CO[SiH2]B(O)O)cc1
O 4.1350 -2.5932 1.0136
Si 1.9774 -0.5665 0.7752
H 4.4362 -3.4095 1.4238
H -0.2173 2.7317 0.2236
C -0.9681 0.7251 0.3054
C -2.2180 -0.0083 -1.6271
C -0.3788 0.4230 1.6570
C -2.0305 1.2458 -2.2166
O 0.5388 -0.6606 1.6060
C -2.5790 1.5144 -3.5147
H 2.6482 0.7050 1.1393
C -1.3127 2.2360 -1.5489
C -1.6885 -0.2600 -0.3729
H -1.1645 0.1361 2.3555
H 0.1163 1.3149 2.0502
H -1.1690 3.2000 -2.0142
H 1.3878 -2.6588 2.5702
O 2.2501 -3.0187 2.3453
C -0.7831 1.9675 -0.2926
H -2.7761 -0.7675 -2.1548
H 1.7443 -0.5252 -0.6852
N -3.0228 1.7334 -4.5616
H -1.8238 -1.2300 0.0856
B 2.8979 -2.2346 1.4380